Molecules in contact, calculated (gas phase, best geometry found, against the relaxed molecules far apart, from a machine-learned potential, ±0.4 kJ/mol)

| pair | binding energy (kJ/mol) | closest contact |
| --- | --- | --- |
| O=CC(F)(F)F with Clc1ccccc1 (chlorobenzene) | 16.4 | H···C 2.72 Å |
| CS/C=N/N with FC(F)F (fluoroform) | 20.8 | N···H 2.42 Å |
| CNC (dimethylamine) with C#N (hydrogen cyanide) | 30.9 | N···H 2.01 Å |